# Conformers of CC(C)C/C(CN)=N/O, computed (isolated molecules, atoms numbered as in the SMILES, hydrogens last, from a machine-learned potential, ±0.1 kcal/mol)

| conformer | shape | ΔE (kcal/mol) |
| --- | --- | --- |
| 1 | C1-C2-C4-C5 172°; C2-C4-C5-C6 -64°; C4-C5-C6-N7 108°; C5-C6-N7-H21 59°; C5-N8-O9-H23 -177° | 0.00 |
| 2 | C1-C2-C4-C5 173°; C2-C4-C5-C6 -69°; C4-C5-C6-N7 -109°; C5-C6-N7-H21 59°; C5-N8-O9-H23 178° | 0.36 |
| 3 | C1-C2-C4-C5 71°; C2-C4-C5-C6 -175°; C4-C5-C6-N7 -108°; C5-C6-N7-H21 59°; C5-N8-O9-H23 178° | 1.25 |
| 4 | C1-C2-C4-C5 70°; C2-C4-C5-C6 -170°; C4-C5-C6-N7 102°; C5-C6-N7-H21 -175°; C5-N8-O9-H23 -179° | 1.40 |
| 5 | C1-C2-C4-C5 -67°; C2-C4-C5-C6 -87°; C4-C5-C6-N7 -109°; C5-C6-N7-H21 60°; C5-N8-O9-H23 179° | 1.71 |